Proton affinities of C#Cc1cc(S(C)(=O)=O)no1 (calculated, gas phase, 298.15 K, ±2 kJ/mol)

ion formed: atom; proton affinity (kJ/mol)
- C#Cc1cc(S(C)(=O)=O)[nH+]o1: N; 823.4
- C#Cc1cc(S(C)(=O)=[OH+])no1: O; 789.4